A relaxed molecule: calculated positions (Å); atoms in no particular order

26
C8H15BrO2
C -0.499 1.092 0.085
H 3.400 -3.618 -0.196
Br -1.821 1.502 1.487
H -2.062 0.672 -1.336
C -1.509 2.758 -1.517
C 0.833 -0.502 1.555
H -0.479 0.990 -2.041
H 0.545 -2.632 1.702
H 0.203 -0.289 2.420
C 1.371 -1.908 1.689
H 0.690 -0.524 -0.579
C -1.175 1.299 -1.253
O -0.742 3.636 -1.193
H -2.896 2.438 -3.114
C 0.040 -0.310 0.273
C 2.773 -3.473 0.678
H -2.900 4.093 -2.441
C -2.814 3.037 -2.207
H -0.788 -1.024 0.232
H 3.381 -3.586 1.580
H 1.924 -2.019 2.628
H 1.988 -4.236 0.690
H 1.668 0.203 1.579
H 0.272 1.845 0.230
H -3.627 2.733 -1.545
O 2.223 -2.180 0.595

Bonds of each atom but hydrogen, with their lengths:
C1: Br3 1.970, C12 1.513, C15 1.514, H24 1.087
Br3: C1 1.970
C5: C12 1.520, O13 1.210, C18 1.502
C6: H9 1.091, C10 1.511, C15 1.520, H23 1.093
C10: C6 1.511, H8 1.098, H21 1.095, O26 1.413
C12: C1 1.513, H4 1.089, C5 1.520, H7 1.096
O13: C5 1.210
C15: C1 1.514, C6 1.520, H11 1.093, H19 1.094
C16: H2 1.085, H20 1.094, H22 1.095, O26 1.408
C18: C5 1.502, H14 1.090, H17 1.085, H25 1.092
O26: C10 1.413, C16 1.408

Double bond: C5=O13

SMILES: COCCC[C@H](Br)CC(C)=O

Atoms in the order of the SMILES: C16, O26, C10, C6, C15, C1, Br3, C12, C5, C18, O13